# Proton affinities (calculated, isolated molecules, 298.15 K, ±2 kJ/mol)

## CC(CC(C)(C)C)C(N)=O

ion formed,atom,proton affinity (kJ/mol)
CC(CC(C)(C)C)C(N)=[OH+],O,895

## CC(CC(C)(C)C)N(C)C

ion formed,atom,proton affinity (kJ/mol)
CC(CC(C)(C)C)[NH+](C)C,N,983